Geometry (calculated, isolated molecules, Å, at the energy minimum):

O=C(O)COC(=O)NCc1ccccc1, C10H11NO4:

26
C10H11NO4
H -2.932 -2.643 -2.741
H 0.620 1.952 -0.743
N 1.232 1.218 -0.430
C -1.035 -1.865 -3.373
C 1.478 0.094 -1.308
H 0.588 3.040 3.336
C -0.284 1.096 3.330
C 0.225 -0.650 -1.704
H 1.993 0.445 -2.202
H -1.028 0.330 4.861
O -0.313 0.948 4.665
O 0.875 2.195 1.533
C 0.096 -1.146 -2.999
C 1.374 1.092 0.906
H -2.719 -1.757 -0.439
C -0.799 -0.875 -0.784
H 1.756 1.702 3.345
C -2.051 -2.088 -2.453
H -0.721 -0.494 0.226
O -1.040 0.549 2.578
H 2.157 -0.567 -0.771
O 1.886 0.168 1.492
C 0.814 2.056 2.933
H -1.122 -2.243 -4.382
C -1.931 -1.590 -1.159
H 0.884 -0.968 -3.720

Rotational constants (GHz): 1.221, 0.321, 0.269

O=CCNC(=O)OCC(=O)O, C5H7NO5:

18
C5H7NO5
O 2.176 1.387 0.645
H -0.351 3.116 0.875
O -0.550 1.132 0.613
O -0.005 0.289 -1.422
N -0.850 -1.034 0.221
O -1.368 -3.326 1.500
H 0.301 -2.379 -0.911
C 0.010 2.354 0.189
H -0.292 2.603 -0.825
H -1.066 -1.104 1.201
C -1.053 -3.424 0.340
C 1.520 2.309 0.253
C -0.421 0.132 -0.297
H -0.992 -4.406 -0.155
H 2.995 3.391 -0.117
H -1.375 -2.264 -1.400
C -0.716 -2.247 -0.527
O 2.036 3.472 -0.183

Rotational constants (GHz): 3.017, 0.470, 0.463

O=CCNC(=O)OCC=O, C5H7NO4:

17
C5H7NO4
H 2.159 1.205 -0.089
C -0.126 -0.280 -0.221
C -2.288 -0.881 -0.812
C -2.603 0.321 -1.674
O 2.226 0.551 2.926
H -1.910 -1.682 -1.445
O 0.174 -0.250 -1.394
O -1.369 -0.569 0.231
H 2.623 -0.475 0.045
N 0.712 -0.029 0.801
O -3.314 0.245 -2.641
H -3.196 -1.208 -0.312
H 3.833 0.899 1.766
C 2.772 0.617 1.853
H 0.392 -0.066 1.754
H -2.162 1.277 -1.342
C 2.077 0.324 0.554

Rotational constants (GHz): 4.545, 0.525, 0.497